Conformers (calculated, gas phase, atoms numbered as in the SMILES, hydrogens last, from a machine-learned potential, ±0.1 kcal/mol)

C=C(CO/C=C/[S@@](C)=O)C(F)(F)F:

conformer: shape | ΔE (kcal/mol)
1: C1-C2-C3-O4 -2°; C2-C3-O4-C5 179°; C3-O4-C5-C6 0°; C5-C6-S7-C8 -117°; C1-C2-C10-F11 117° | 0.00
2: C1-C2-C3-O4 -16°; C2-C3-O4-C5 -77°; C3-O4-C5-C6 1°; C5-C6-S7-C8 -117°; C1-C2-C10-F11 114° | 0.02
3: C1-C2-C3-O4 13°; C2-C3-O4-C5 79°; C3-O4-C5-C6 -4°; C5-C6-S7-C8 -117°; C1-C2-C10-F11 128° | 0.04
4: C1-C2-C3-O4 5°; C2-C3-O4-C5 79°; C3-O4-C5-C6 -176°; C5-C6-S7-C8 -118°; C1-C2-C10-F11 1° | 1.27
5: C1-C2-C3-O4 6°; C2-C3-O4-C5 -171°; C3-O4-C5-C6 -171°; C5-C6-S7-C8 -117°; C1-C2-C10-F11 -115° | 1.74

C=Cc1cc([C@@](C)(CC#N)CC(F)F)cc2cc(SC)cnc12:

1: C1-C2-C3-C4 22°; C4-C5-C6-C7 -3°; C5-C6-C8-C9 178°; C5-C6-C11-C12 56°; C6-C11-C12-F13 -170° | 0.00
2: C1-C2-C3-C4 23°; C4-C5-C6-C7 1°; C5-C6-C8-C9 178°; C5-C6-C11-C12 54°; C6-C11-C12-F13 -173° | 1.29
3: C1-C2-C3-C4 24°; C4-C5-C6-C7 -14°; C5-C6-C8-C9 68°; C5-C6-C11-C12 73°; C6-C11-C12-F13 -179° | 1.36
4: C1-C2-C3-C4 -24°; C4-C5-C6-C7 -178°; C5-C6-C8-C9 -165°; C5-C6-C11-C12 -165°; C6-C11-C12-F13 -166° | 1.59
5: C1-C2-C3-C4 26°; C4-C5-C6-C7 180°; C5-C6-C8-C9 -60°; C5-C6-C11-C12 65°; C6-C11-C12-F13 -70° | 2.17

C#C[C@@H]1CCC=C1O:

conformer: shape; ΔE (kcal/mol)
1: C6-C7-O8-H16 -162°; 0.00
2: C6-C7-O8-H16 -3°; 1.43
3: C6-C7-O8-H16 -1°; 1.50

O=C(CCO)C(=O)Cc1ccco1:

conformer: shape | ΔE (kcal/mol)
1: O1-C2-C3-C4 -3°; C2-C3-C4-O5 64°; C3-C4-O5-H18 -68°; O1-C2-C6-O7 158°; C2-C6-C8-C9 -70°; hydrogen bond O5-H···O1 2.23 Å | 0.00
2: O1-C2-C3-C4 -5°; C2-C3-C4-O5 64°; C3-C4-O5-H18 -69°; O1-C2-C6-O7 180°; C2-C6-C8-C9 176°; hydrogen bond O5-H···O1 2.22 Å | 0.38
3: O1-C2-C3-C4 -5°; C2-C3-C4-O5 65°; C3-C4-O5-H18 -69°; O1-C2-C6-O7 -163°; C2-C6-C8-C9 70°; hydrogen bond O5-H···O1 2.23 Å | 0.59
4: O1-C2-C3-C4 119°; C2-C3-C4-O5 -62°; C3-C4-O5-H18 136°; O1-C2-C6-O7 139°; C2-C6-C8-C9 -69° | 1.07
5: O1-C2-C3-C4 103°; C2-C3-C4-O5 -66°; C3-C4-O5-H18 68°; O1-C2-C6-O7 147°; C2-C6-C8-C9 -84° | 1.23

COC(=O)BCBr:

1: C1-O2-C3-O4 0°; O2-C3-B5-C6 179°; C3-B5-C6-Br7 -180° | 0.00
2: C1-O2-C3-O4 0°; O2-C3-B5-C6 -3°; C3-B5-C6-Br7 -178° | 0.38